# Heats of reaction (calculated, gas phase, 298.15 K, from a machine-learned potential, ±5 kJ/mol)

{"reaction": "Cn1c(C(=O)OC(C)(C(O)(C#N)CS)[Si](C)(C)C)nnc1C(F)(F)F = Cn1c(C(=O)OC(C)(C(=O)CS)[Si](C)(C)C)nnc1C(F)(F)F + hydrogen cyanide, C#N", "type": "reverse of the addition of hydrogen cyanide to the carbonyl group", "reaction_enthalpy_kj_per_mol": 26, "gibbs_energy_of_reaction_kj_per_mol": -26}
{"reaction": "Cn1c(C(=O)OC(C)(C(O)CS)[Si](C)(C)C)nnc1C(F)(F)F = Cn1c(C(=O)OC(C)(C(=O)CS)[Si](C)(C)C)nnc1C(F)(F)F + hydrogen, [H][H]", "type": "reverse of the hydrogenation of the C=O bond", "reaction_enthalpy_kj_per_mol": 51, "gibbs_energy_of_reaction_kj_per_mol": 12}
{"reaction": "Cn1c(C(=O)OC(C)(C(O)(O)CS)[Si](C)(C)C)nnc1C(F)(F)F = Cn1c(C(=O)OC(C)(C(=O)CS)[Si](C)(C)C)nnc1C(F)(F)F + water, O", "type": "reverse of the hydration of the carbonyl group", "reaction_enthalpy_kj_per_mol": 19, "gibbs_energy_of_reaction_kj_per_mol": -34}
{"reaction": "CCS + Cn1c(C(=O)OC(C)(C=O)[Si](C)(C)C)nnc1C(F)(F)F = Cn1c(C(=O)OC(C)(C(=O)CS)[Si](C)(C)C)nnc1C(F)(F)F + methane, C", "type": "reverse of the exchange of groups with methane", "reaction_enthalpy_kj_per_mol": -37, "gibbs_energy_of_reaction_kj_per_mol": -24}